Distorted molecules, calculated positions (Å) and forces (eV/Å, ±0.009). Atoms in the order of the SMILES, hydrogens last

CS[C@H]1CC[C@H]([N+](=O)[O-])C1=O

Energy above the relaxed shape: 0.251 eV

20
positions, forces
C -2.658 0.225 -1.580 -0.031 0.068 -0.149
S -0.939 -0.215 -1.887 -0.153 -0.354 0.591
C -0.541 -0.951 -0.234 4.244 4.131 -1.421
C 0.974 -1.331 -0.298 -0.743 -0.412 0.168
C 1.778 -0.022 -0.195 -0.302 0.002 -0.076
C 0.940 0.909 0.676 -0.108 -0.119 -0.186
N 1.393 0.883 2.099 -0.031 -0.083 0.030
O 1.583 1.946 2.659 0.007 0.020 -0.012
O 1.532 -0.224 2.604 -0.001 0.033 -0.015
C -0.486 0.306 0.665 -0.621 -0.832 -0.095
O -1.413 0.747 1.289 0.044 0.223 0.065
H -3.252 -0.666 -1.392 0.004 0.004 -0.016
H -2.740 0.911 -0.741 0.008 0.012 0.024
H -3.013 0.713 -2.485 -0.039 -0.009 0.021
H -1.197 -1.652 0.047 -2.375 -2.569 1.035
H 1.213 -1.892 -1.199 0.017 -0.004 0.007
H 1.175 -1.958 0.569 0.123 -0.037 -0.010
H 1.886 0.436 -1.176 -0.001 -0.007 0.031
H 2.771 -0.179 0.221 -0.022 -0.047 -0.001
H 0.938 1.953 0.381 -0.017 -0.020 0.006

CC(=O)O[C@H](Cl)CCl

Energy above the relaxed shape: 0.253 eV

14
positions, forces
C 2.376 0.269 -0.581 0.247 0.415 -1.089
C 1.204 -0.486 -0.115 1.110 -3.514 1.401
O 1.271 -1.631 0.352 -0.421 2.194 -0.897
O 0.071 0.190 -0.238 -1.126 0.544 -0.069
C -1.101 -0.478 0.144 -0.946 0.273 -0.537
Cl -1.743 -1.437 -1.232 0.074 0.124 -0.026
C -2.169 0.545 0.528 2.716 1.969 -1.839
Cl -1.590 1.402 1.960 -0.077 0.123 0.470
H 2.372 1.243 -0.118 0.156 0.348 0.146
H 3.307 -0.260 -0.406 -0.208 -0.040 0.191
H 2.271 0.431 -1.668 0.032 0.001 0.408
H -0.931 -1.202 0.911 0.343 -0.225 0.510
H -3.081 0.105 0.721 -1.803 -0.943 0.388
H -2.238 1.341 -0.285 -0.100 -1.269 0.942

C[S@](=O)CC(=O)N=[N+]=[N-]

Energy above the relaxed shape: 0.368 eV

14
positions, forces
C -1.258 1.605 -0.655 4.304 -3.826 -2.256
S -1.733 -0.020 -0.066 0.055 -0.081 -0.038
O -1.585 -0.003 1.404 0.001 0.021 0.004
C -0.304 -0.950 -0.739 -0.019 -0.033 -0.004
C 0.953 -0.569 -0.017 0.003 -0.002 -0.010
O 1.595 0.427 -0.253 0.010 0.007 0.001
N 1.270 -1.505 0.991 -0.039 -0.020 -0.011
N 2.257 -1.136 1.670 0.039 0.020 0.020
N 3.126 -0.890 2.335 -0.006 -0.006 -0.001
H -1.279 1.615 -1.744 0.069 -0.061 0.001
H -1.919 2.203 -0.307 -4.458 4.029 2.338
H -0.269 1.859 -0.281 0.038 -0.072 -0.052
H -0.542 -2.000 -0.589 0.007 0.013 0.000
H -0.224 -0.715 -1.798 -0.004 0.009 0.009